# Vibrations (computed, isolated molecules, harmonic)

## CC(=O)[C@H]1CC[C@@H](O)C1, C7H12O2

Vibrational wavenumbers, cm⁻¹: 46, 117, 138, 159, 230, 263, 357, 391, 415, 518, 586, 598, 641, 750, 780, 839, 865, 908, 930, 965, 985, 1011, 1037, 1045, 1078, 1115, 1167, 1199, 1211, 1233, 1263, 1307, 1330, 1332, 1351, 1372, 1383, 1408, 1458, 1471, 1477, 1485, 1488, 1505, 1756, 3043, 3044, 3058, 3060, 3073, 3079, 3113, 3116, 3120, 3125, 3166, 3706
Zero-point energy: 5.000 eV
Entropy at 298.15 K (vibrations below 60 cm^-1 counted as 60): 388.3 J/(mol K)
Rotational constants (GHz): 2.806, 1.310, 1.117

## NCc1cccc(/C=N\c2ccccc2)c1, C14H14N2

Vibrational wavenumbers, cm⁻¹: 26, 43, 52, 60, 110, 143, 174, 242, 272, 286, 320, 382, 411, 438, 441, 493, 517, 537, 573, 623, 636, 702, 711, 713, 744, 787, 805, 825, 850, 880, 907, 921, 926, 931, 971, 983, 985, 996, 1000, 1016, 1016, 1045, 1096, 1096, 1113, 1159, 1170, 1174, 1187, 1191, 1220, 1262, 1312, 1321, 1349, 1351, 1374, 1392, 1421, 1479, 1483, 1497, 1516, 1525, 1624, 1630, 1644, 1652, 1668, 1688, 3051, 3099, 3102, 3171, 3177, 3179, 3186, 3191, 3195, 3200, 3200, 3210, 3482, 3565
Zero-point energy: 6.763 eV
Entropy at 298.15 K (vibrations below 60 cm^-1 counted as 60): 491.8 J/(mol K)
Rotational constants (GHz): 0.780, 0.454, 0.328

## O=C1OC[C@H](C(F)F)[C@H]1Oc1ccccc1, C11H10F2O3

Vibrational wavenumbers, cm⁻¹: 28, 50, 53, 74, 118, 137, 163, 216, 243, 269, 284, 372, 406, 418, 503, 532, 556, 590, 611, 621, 662, 701, 721, 735, 767, 832, 840, 902, 905, 920, 978, 983, 999, 1019, 1046, 1068, 1092, 1103, 1128, 1137, 1160, 1171, 1174, 1196, 1213, 1236, 1268, 1278, 1323, 1328, 1359, 1372, 1393, 1399, 1423, 1447, 1493, 1533, 1536, 1642, 1651, 1863, 3028, 3080, 3088, 3113, 3162, 3187, 3195, 3206, 3214, 3224
Zero-point energy: 5.377 eV
Entropy at 298.15 K (vibrations below 60 cm^-1 counted as 60): 490.3 J/(mol K)
Rotational constants (GHz): 0.890, 0.328, 0.268

## O=C1OC[C@H](C(F)F)[C@@H]1Oc1ccccc1, C11H10F2O3

Vibrational wavenumbers, cm⁻¹: 28, 52, 71, 75, 106, 144, 173, 197, 227, 266, 328, 389, 419, 428, 459, 511, 545, 571, 597, 621, 696, 703, 723, 750, 766, 838, 850, 892, 911, 943, 982, 1000, 1003, 1020, 1048, 1058, 1082, 1105, 1111, 1134, 1151, 1172, 1179, 1199, 1208, 1245, 1264, 1281, 1317, 1327, 1337, 1363, 1371, 1396, 1414, 1461, 1493, 1528, 1534, 1642, 1650, 1851, 3071, 3081, 3111, 3138, 3160, 3187, 3194, 3204, 3213, 3220
Zero-point energy: 5.380 eV
Entropy at 298.15 K (vibrations below 60 cm^-1 counted as 60): 488.9 J/(mol K)
Rotational constants (GHz): 0.839, 0.356, 0.277